## Calculated electron affinities of radicals (gas phase, 298.15 K, from a machine-learned potential, ±0.02 eV)

radical: anion, electron affinity (eV)
[CH2]C(=O)OCNC(=O)NCBr: [CH2-]C(=O)OCNC(=O)NCBr, 2.677
CC(=O)OC[N]C(=O)NCBr: CC(=O)OC[N-]C(=O)NCBr, 3.376